## Computed isomers (gas phase, 298.15 K)

### C12H15NO2 (±0.2 kcal/mol)

{"isomer": "CN(C)C/C=C\\c1cccc(C(=O)O)c1", "enthalpy_above_the_lowest_of_these_kcal_per_mol": 1.9}
{"isomer": "CN(C)C/C=C/c1cccc(C(=O)O)c1", "enthalpy_above_the_lowest_of_these_kcal_per_mol": 0.0}

### C4H10O2Si (±0.17 kcal/mol)

{"isomer": "OC/C=C\\OC[SiH3]", "enthalpy_above_the_lowest_of_these_kcal_per_mol": 2.2}
{"isomer": "OC/C=C/OC[SiH3]", "enthalpy_above_the_lowest_of_these_kcal_per_mol": 0.0}

### C6H11NO (±0.18 kcal/mol)

{"isomer": "C=C[C@@H](N)O/C=C/C", "enthalpy_above_the_lowest_of_these_kcal_per_mol": 0.4}
{"isomer": "C=C[C@@H](N)O/C=C\\C", "enthalpy_above_the_lowest_of_these_kcal_per_mol": 0.0}

### C12H18N4O4S2 (±0.9 kcal/mol)

{"isomer": "NC[C@@H](O[C@H]1[C@@H]2CCCS[C@@H]2OC[C@H]1[N+](=O)[O-])c1csnn1", "enthalpy_above_the_lowest_of_these_kcal_per_mol": 12.7}
{"isomer": "NS(=O)(=O)c1cc(CCC[C@@H]2N[C@]3([N+](=O)[O-])CC[C@@H]3S2)c[nH]1", "enthalpy_above_the_lowest_of_these_kcal_per_mol": 0.0}

### C13H23BrN2O (±0.3 kcal/mol)

{"isomer": "C[C@@H]1CC[C@H](NC(=O)NC2CCCC2)C[C@H]1Br", "enthalpy_above_the_lowest_of_these_kcal_per_mol": 2.1}
{"isomer": "C[C@@H]1CC[C@H](NC(=O)NC2CCCC2)C[C@@H]1Br", "enthalpy_above_the_lowest_of_these_kcal_per_mol": 2.1}
{"isomer": "C[C@@H]1CC[C@@H](NC(=O)NC2CCCC2)C[C@@H]1Br", "enthalpy_above_the_lowest_of_these_kcal_per_mol": 0.7}
{"isomer": "C[C@@H]1CC[C@@H](NC(=O)NC2CCCC2)C[C@H]1Br", "enthalpy_above_the_lowest_of_these_kcal_per_mol": 0.0}

### C4H8O6S (±0.5 kcal/mol)

{"isomer": "COC(=O)COS(=O)(=O)OC", "enthalpy_above_the_lowest_of_these_kcal_per_mol": 28.5}
{"isomer": "CS(=O)(=O)COC(=O)C(O)O", "enthalpy_above_the_lowest_of_these_kcal_per_mol": 27.4}
{"isomer": "CS(=O)(=O)[C@@H](O)C(=O)OCO", "enthalpy_above_the_lowest_of_these_kcal_per_mol": 25.6}
{"isomer": "COS(=O)(=O)OCOC(C)=O", "enthalpy_above_the_lowest_of_these_kcal_per_mol": 21.7}
{"isomer": "COS(=O)(=O)OCCC(=O)O", "enthalpy_above_the_lowest_of_these_kcal_per_mol": 13.6}
{"isomer": "CCOC(=O)COS(=O)(=O)O", "enthalpy_above_the_lowest_of_these_kcal_per_mol": 12.0}
{"isomer": "CC(=O)OCCOS(=O)(=O)O", "enthalpy_above_the_lowest_of_these_kcal_per_mol": 8.9}
{"isomer": "O=C(O)CCCOS(=O)(=O)O", "enthalpy_above_the_lowest_of_these_kcal_per_mol": 0.0}

### C8H10O2 (±0.2 kcal/mol)

{"isomer": "C=C[C@@H]1C[C@@H]1/C=C\\C(=O)O", "enthalpy_above_the_lowest_of_these_kcal_per_mol": 1.5}
{"isomer": "C=C[C@@H]1C[C@H]1/C=C/C(=O)O", "enthalpy_above_the_lowest_of_these_kcal_per_mol": 1.3}
{"isomer": "C=C[C@@H]1C[C@H]1/C=C\\C(=O)O", "enthalpy_above_the_lowest_of_these_kcal_per_mol": 1.2}
{"isomer": "C=C[C@@H]1C[C@@H]1/C=C/C(=O)O", "enthalpy_above_the_lowest_of_these_kcal_per_mol": 0.0}

### C5H12N2 (±0.17 kcal/mol)

{"isomer": "C/N=C\\CN(C)C", "enthalpy_above_the_lowest_of_these_kcal_per_mol": 3.8}
{"isomer": "C/N=C/CN(C)C", "enthalpy_above_the_lowest_of_these_kcal_per_mol": 0.0}